# Calculated bond dissociation enthalpies (gas phase, 298.15 K, ±0.5 kcal/mol)

## CSC1CCN(SC)C(=O)C1

bond  radicals formed                              bond dissociation enthalpy (kcal/mol)
C-S   CSC1CCN([S])C(=O)C1 + methyl radical, [CH3]  65.8
N-S   CSC1CC[N]C(=O)C1 + C[S]                      70.5
C-S   C[S] + CSN1CC[CH]CC1=O                       72.1
C-S   methyl radical, [CH3] + CSN1CCC([S])CC1=O    74.4
C-H   CS[C]1CCN(SC)C(=O)C1 + hydrogen atom, [H]    92.2
C-H   CSC1C[CH]N(SC)C(=O)C1 + hydrogen atom, [H]   92.2
C-H   CSC1[CH]C(=O)N(SC)CC1 + hydrogen atom, [H]   92.6
C-H   [CH2]SC1CCN(SC)C(=O)C1 + hydrogen atom, [H]  93.7
C-H   [CH2]SN1CCC(SC)CC1=O + hydrogen atom, [H]    95.0
C-H   CSC1[CH]CN(SC)C(=O)C1 + hydrogen atom, [H]   98.9

## CSC1CCN([N+](=O)[O-])C(=O)C1

bond  radicals formed                                        bond dissociation enthalpy (kcal/mol)
N-N   CSC1CC[N]C(=O)C1 + O=[N+][O-]                          44.8
C-S   C[S] + O=C1C[CH]CCN1[N+](=O)[O-]                       72.1
C-S   methyl radical, [CH3] + O=C1CC([S])CCN1[N+](=O)[O-]    74.9
C-H   CS[C]1CCN([N+](=O)[O-])C(=O)C1 + hydrogen atom, [H]    92.9
C-H   CSC1[CH]C(=O)N([N+](=O)[O-])CC1 + hydrogen atom, [H]   93.2
C-H   [CH2]SC1CCN([N+](=O)[O-])C(=O)C1 + hydrogen atom, [H]  94.3
C-H   CSC1C[CH]N([N+](=O)[O-])C(=O)C1 + hydrogen atom, [H]   95.3
C-H   CSC1[CH]CN([N+](=O)[O-])C(=O)C1 + hydrogen atom, [H]   99.6

## CSC1CCNC(=O)C1

bond  radicals formed                          bond dissociation enthalpy (kcal/mol)
C-S   C[S] + O=C1C[CH]CCN1                     71.9
C-S   methyl radical, [CH3] + O=C1CC([S])CCN1  74.3
C-H   CSC1C[CH]NC(=O)C1 + hydrogen atom, [H]   91.0
C-H   CS[C]1CCNC(=O)C1 + hydrogen atom, [H]    92.0
C-H   CSC1[CH]C(=O)NCC1 + hydrogen atom, [H]   93.4
C-H   [CH2]SC1CCNC(=O)C1 + hydrogen atom, [H]  93.6
C-H   CSC1[CH]CNC(=O)C1 + hydrogen atom, [H]   99.0
N-H   CSC1CC[N]C(=O)C1 + hydrogen atom, [H]    107.8

## CSN1CCC(C#N)CC1=O

bond  radicals formed                               bond dissociation enthalpy (kcal/mol)
C-S   methyl radical, [CH3] + N#CC1CCN([S])C(=O)C1  66.8
N-S   C[S] + N#CC1CC[N]C(=O)C1                      71.5
C-H   CSN1CC[C](C#N)CC1=O + hydrogen atom, [H]      90.5
C-H   CSN1[CH]CC(C#N)CC1=O + hydrogen atom, [H]     92.6
C-H   [CH2]SN1CCC(C#N)CC1=O + hydrogen atom, [H]    95.7
C-H   CSN1CCC(C#N)[CH]C1=O + hydrogen atom, [H]     95.8
C-H   CSN1C[CH]C(C#N)CC1=O + hydrogen atom, [H]     101.4
C-C   CSN1CC[CH]CC1=O + [C]#N                       118.4

## CSN1CCC(C(C)(C)C)CC1=O

bond  radicals formed                                    bond dissociation enthalpy (kcal/mol)
C-S   methyl radical, [CH3] + CC(C)(C)C1CCN([S])C(=O)C1  65.5
N-S   C[S] + CC(C)(C)C1CC[N]C(=O)C1                      70.4
C-C   CSN1CC[CH]CC1=O + tert-butyl radical, C[C](C)C     84.2
C-C   CSN1CCC([C](C)C)CC1=O + methyl radical, [CH3]      86.1
C-H   CSN1[CH]CC(C(C)(C)C)CC1=O + hydrogen atom, [H]     92.3
C-H   CSN1CCC(C(C)(C)C)[CH]C1=O + hydrogen atom, [H]     92.8
C-H   [CH2]SN1CCC(C(C)(C)C)CC1=O + hydrogen atom, [H]    95.2
C-H   CSN1CC[C](C(C)(C)C)CC1=O + hydrogen atom, [H]      96.6
C-H   CSN1C[CH]C(C(C)(C)C)CC1=O + hydrogen atom, [H]     99.2
C-H   [CH2]C(C)(C)C1CCN(SC)C(=O)C1 + hydrogen atom, [H]  101.8

## CSN1CCC(C(C)C)CC1=O

bond  radicals formed                                 bond dissociation enthalpy (kcal/mol)
C-S   methyl radical, [CH3] + CC(C)C1CCN([S])C(=O)C1  65.5
N-S   C[S] + CC(C)C1CC[N]C(=O)C1                      70.2
C-C   CSN1CC[CH]CC1=O + isopropyl radical, C[CH]C     86.3
C-C   C[CH]C1CCN(SC)C(=O)C1 + methyl radical, [CH3]   87.5
C-H   CSN1[CH]CC(C(C)C)CC1=O + hydrogen atom, [H]     92.1
C-H   CSN1CCC(C(C)C)[CH]C1=O + hydrogen atom, [H]     93.4
C-H   [CH2]SN1CCC(C(C)C)CC1=O + hydrogen atom, [H]    95.2
C-H   CSN1CC[C](C(C)C)CC1=O + hydrogen atom, [H]      96.6
C-H   CSN1CCC([C](C)C)CC1=O + hydrogen atom, [H]      96.7
C-H   CSN1C[CH]C(C(C)C)CC1=O + hydrogen atom, [H]     99.5
C-H   [CH2]C(C)C1CCN(SC)C(=O)C1 + hydrogen atom, [H]  101.7